Calculated bonds broken and formed (isolated molecules, 298.15 K, bond dissociation enthalpies in kcal/mol, machine-learned potential, ±0.5 kcal/mol)

COC(=O)n1ncnn1 + hydrogen, [H][H] → methane, C + O=C(O)n1ncnn1; broken C-O in COC(=O)n1ncnn1 90.8, H-H in hydrogen, [H][H] 104.1; formed C-H in methane, C 104.7, O-H in O=C(O)n1ncnn1 112.9; ΔH 194.9 - 217.6 = -22.7 kcal/mol

COC(C)c1cnsn1 + chloromethane, CCl → methane, C + COC(CCl)c1cnsn1; broken H-C in COC(C)c1cnsn1 103.2, C-Cl in chloromethane, CCl 83.6; formed H-C in methane, C 104.7, C-Cl in COC(CCl)c1cnsn1 84.4; ΔH 186.8 - 189.1 = -2.3 kcal/mol

COC(C)c1nnco1 + water, O → methanol, CO + CC(O)c1nnco1; broken C-O in COC(C)c1nnco1 86.5, O-H in water, O 118.6; formed C-O in methanol, CO 91.8, O-H in CC(O)c1nnco1 108.4; ΔH 205.1 - 200.2 = 4.9 kcal/mol